# Bond strengths (computed, gas phase, 298.15 K, from a machine-learned potential, ±0.02 eV)

## Cc1cc(Cc2ccccc2)c(C)o1

{"bond": "C-H", "radicals_formed": "Cc1[c]c(Cc2ccccc2)c(C)o1 + [H]", "bond_dissociation_enthalpy_ev": 5.194}
{"bond": "C-H", "radicals_formed": "Cc1cc(Cc2[c]cccc2)c(C)o1 + [H]", "bond_dissociation_enthalpy_ev": 4.900}
{"bond": "C-H", "radicals_formed": "Cc1cc(Cc2cc[c]cc2)c(C)o1 + [H]", "bond_dissociation_enthalpy_ev": 4.892}
{"bond": "C-C", "radicals_formed": "Cc1cc(Cc2ccccc2)[c]o1 + [CH3]", "bond_dissociation_enthalpy_ev": 4.892}
{"bond": "C-C", "radicals_formed": "[CH3] + Cc1o[c]cc1Cc1ccccc1", "bond_dissociation_enthalpy_ev": 4.880}
{"bond": "C-H", "radicals_formed": "Cc1cc(Cc2c[c]ccc2)c(C)o1 + [H]", "bond_dissociation_enthalpy_ev": 4.870}
{"bond": "C-C", "radicals_formed": "Cc1[c]cc(C)o1 + [CH2]c1ccccc1", "bond_dissociation_enthalpy_ev": 4.230}
{"bond": "C-C", "radicals_formed": "[CH2]c1cc(C)oc1C + [c]1ccccc1", "bond_dissociation_enthalpy_ev": 3.928}
{"bond": "C-H", "radicals_formed": "[CH2]c1cc(Cc2ccccc2)c(C)o1 + [H]", "bond_dissociation_enthalpy_ev": 3.737}
{"bond": "C-H", "radicals_formed": "[CH2]c1oc(C)cc1Cc1ccccc1 + [H]", "bond_dissociation_enthalpy_ev": 3.715}
{"bond": "C-H", "radicals_formed": "Cc1cc([CH]c2ccccc2)c(C)o1 + [H]", "bond_dissociation_enthalpy_ev": 3.542}

## Cc1cc(Cl)c(C(F)(F)F)o1

{"bond": "C-H", "radicals_formed": "Cc1[c]c(Cl)c(C(F)(F)F)o1 + [H]", "bond_dissociation_enthalpy_ev": 5.276}
{"bond": "C-F", "radicals_formed": "Cc1cc(Cl)c([C](F)F)o1 + [F]", "bond_dissociation_enthalpy_ev": 5.061}
{"bond": "C-C", "radicals_formed": "Cc1cc(Cl)[c]o1 + F[C](F)F", "bond_dissociation_enthalpy_ev": 4.983}
{"bond": "C-C", "radicals_formed": "[CH3] + FC(F)(F)c1o[c]cc1Cl", "bond_dissociation_enthalpy_ev": 4.971}
{"bond": "C-Cl", "radicals_formed": "Cc1c[c]c(C(F)(F)F)o1 + [Cl]", "bond_dissociation_enthalpy_ev": 4.297}
{"bond": "C-H", "radicals_formed": "[CH2]c1cc(Cl)c(C(F)(F)F)o1 + [H]", "bond_dissociation_enthalpy_ev": 3.815}